Computed positions (pm) and forces (nN, ±0.014), distorted molecules. Atoms in the order of the SMILES, hydrogens last

# NC(=O)[C@H]1CN1c1ccc(Cl)cc1

Energy above the relaxed shape: 1329 zJ

atom	x (pm)	y (pm)	z (pm)	Fx (nN)	Fy (nN)	Fz (nN)
N1	146.0	-304.2	25.5	-32.317	-36.391	20.554
C2	210.8	-229.7	-19.4	30.507	29.925	-14.231
O3	346.3	-241.9	-17.4	-7.475	1.364	-1.503
C4	143.3	-92.0	-61.8	-0.585	-4.925	0.031
C5	30.0	-99.2	-159.6	4.730	-3.275	-13.452
N6	-4.2	-83.2	-36.7	5.772	-10.943	4.101
C7	-53.4	18.3	10.1	-9.589	17.231	4.501
C8	-169.5	82.3	-50.5	-1.815	-0.685	-3.930
C9	-221.7	209.6	-15.7	1.390	-0.664	6.773
C10	-180.2	273.9	115.5	6.106	-6.404	-7.789
Cl11	-242.8	426.5	148.6	-0.010	0.818	1.095
C12	-43.3	217.5	150.1	-6.230	7.072	7.153
C13	5.2	97.6	107.6	3.192	-1.171	3.292
H14	27.3	-306.3	50.9	6.873	2.142	-2.504
H15	170.1	-408.7	62.3	0.717	5.848	-2.260
H16	205.1	-6.7	-57.3	0.410	1.374	0.298
H17	31.9	-23.9	-245.8	-0.936	-0.912	2.686
H18	19.0	-202.0	-196.7	-0.458	0.711	-0.564
H19	-220.3	31.4	-149.1	2.309	1.849	4.115
H20	-308.1	257.8	-55.7	-0.644	-0.422	-1.505
H21	-8.4	274.9	254.4	-0.131	-2.885	-4.809
H22	96.3	63.6	167.4	-1.815	0.344	-2.052

# COC/C=C/[C@H](O)[N+](=O)[O-]

Energy above the relaxed shape: 242 zJ

atom	x (pm)	y (pm)	z (pm)	Fx (nN)	Fy (nN)	Fz (nN)
C1	3.9	-212.3	246.8	-5.557	-5.030	2.592
O2	-10.4	-118.2	148.7	-1.203	2.191	4.519
C3	16.6	-167.7	28.2	-2.016	2.103	-4.742
C4	4.3	-56.9	-73.6	-1.972	1.665	1.583
C5	-43.6	65.2	-45.6	1.411	-0.588	4.373
C6	-52.4	174.7	-144.0	-6.419	3.253	10.371
O7	-17.6	151.5	-259.3	2.141	-2.652	-12.777
N8	20.9	297.1	-92.1	4.567	1.362	2.524
O9	-23.6	365.7	-0.1	-0.198	-1.227	-1.837
O10	138.0	308.8	-136.6	-2.722	-0.021	0.365
H11	-25.6	-187.5	350.2	0.053	1.737	-1.207
H12	-64.9	-308.5	232.3	1.357	2.892	-0.495
H13	95.3	-259.3	257.4	4.100	-0.611	-0.514
H14	115.6	-194.3	20.0	3.923	-2.291	-0.101
H15	-50.7	-247.7	-0.4	-0.097	-0.867	-0.047
H16	26.2	-77.5	-174.2	0.691	-0.831	-1.877
H17	-67.3	94.2	61.4	0.255	-0.810	-2.332
H18	-156.0	212.6	-138.2	0.129	-0.275	-0.456
H19	76.2	154.1	-271.2	1.558	0.000	0.059